Calculated bonds broken and formed (isolated molecules, 298.15 K, bond dissociation enthalpies in kJ/mol, ±2 kJ/mol):

O=CCC(O)C=O + chloromethane (CCl) -> methane (C) + O=CCC(O)(Cl)C=O: ΔH -33 kJ/mol
  broken: H-C in O=CCC(O)C=O 336, C-Cl in chloromethane (CCl) 350
  formed: H-C in methane (C) 438, C-Cl in O=CCC(O)(Cl)C=O 281

O=CCCB(O)O + hydrogen bromide (Br) -> O=CC(Br)CB(O)O + hydrogen ([H][H]): ΔH 69 kJ/mol
  broken: C-H in O=CCCB(O)O 365, Br-H in hydrogen bromide (Br) 365
  formed: C-Br in O=CC(Br)CB(O)O 226, H-H in hydrogen ([H][H]) 435